**Conformers, calculated (isolated molecules, atoms numbered as in the SMILES, hydrogens last, machine-learned potential, ±0.004 eV)**

COC(=O)c1ccccc1OC(=O)[C@@]12CCC[C@@H]1CCCS2

conformer  shape                                                                                                                                                              energy above the lowest (eV)
1          C1-O2-C3-O4 -1°; O2-C3-C5-C6 -5°; C9-C10-O11-C12 -108°; C10-O11-C12-O13 8°; O11-C12-C14-C15 29°; C12 on C14 axial; C15 on C14 equatorial; C17 on C18 axial         0.000
2          C1-O2-C3-O4 1°; O2-C3-C5-C6 19°; C9-C10-O11-C12 98°; C10-O11-C12-O13 1°; O11-C12-C14-C15 55°; C12 on C14 axial; C15 on C14 equatorial; C17 on C18 axial            0.092
3          C1-O2-C3-O4 1°; O2-C3-C5-C6 -18°; C9-C10-O11-C12 118°; C10-O11-C12-O13 -8°; O11-C12-C14-C15 -52°; C12 on C14 axial; C15 on C14 equatorial; C17 on C18 axial        0.103
4          C1-O2-C3-O4 0°; O2-C3-C5-C6 -23°; C9-C10-O11-C12 111°; C10-O11-C12-O13 4°; O11-C12-C14-C15 172°; C12 on C14 equatorial; C15 on C14 axial; C17 on C18 equatorial    0.165
5          C1-O2-C3-O4 -2°; O2-C3-C5-C6 -167°; C9-C10-O11-C12 -96°; C10-O11-C12-O13 -6°; O11-C12-C14-C15 70°; C12 on C14 equatorial; C15 on C14 axial; C17 on C18 equatorial  0.194

c1ccc2cc3c(cc2c1)CCNC3

conformer  shape                    energy above the lowest (eV)
1          differs in other angles  0.000
2          differs in other angles  0.001

C#Cc1c(Cl)cc([C@@H](O)Cl)c(N)c1/C=N\c1cocn1

conformer  shape                                                                                                  energy above the lowest (eV)
1          C6-C7-C8-O9 126°; C7-C8-O9-H24 42°; C7-C11-N12-H25 -177°; C11-C13-C14-N15 55°; C14-N15-C16-C17 -160°   0.000
2          C6-C7-C8-O9 125°; C7-C8-O9-H24 43°; C7-C11-N12-H25 -57°; C11-C13-C14-N15 -58°; C14-N15-C16-C17 162°    0.005
3          C6-C7-C8-O9 126°; C7-C8-O9-H24 43°; C7-C11-N12-H25 180°; C11-C13-C14-N15 -60°; C14-N15-C16-C17 170°    0.006
4          C6-C7-C8-O9 -11°; C7-C8-O9-H24 -177°; C7-C11-N12-H25 173°; C11-C13-C14-N15 57°; C14-N15-C16-C17 -158°  0.075

c1ccc(CO[C@@H]2CCN[C@H]3CCN[C@@H]32)cc1

conformer  shape                                                                                                                 energy above the lowest (eV)
1          C3-C4-C5-O6 139°; C4-C5-O6-C7 -67°; C5-O6-C7-C8 -80°; O6 on C7 axial; C12 on C11 equatorial; N14 on C15 equatorial    0.000
2          C3-C4-C5-O6 -131°; C4-C5-O6-C7 71°; C5-O6-C7-C8 -134°; O6 on C7 axial; C12 on C11 equatorial; N14 on C15 equatorial   0.018
3          C3-C4-C5-O6 -135°; C4-C5-O6-C7 91°; C5-O6-C7-C8 -77°; O6 on C7 axial; C12 on C11 equatorial; N14 on C15 equatorial    0.018
4          C3-C4-C5-O6 -147°; C4-C5-O6-C7 -169°; C5-O6-C7-C8 -75°; O6 on C7 axial; C12 on C11 equatorial; N14 on C15 equatorial  0.022
5          C3-C4-C5-O6 127°; C4-C5-O6-C7 -71°; C5-O6-C7-C8 -85°; O6 on C7 axial; C12 on C11 equatorial; N14 on C15 equatorial    0.045

c1ccc(CO[C@@H]2CCN[C@H]3CCN[C@H]32)cc1

conformer  shape                                                                                                               energy above the lowest (eV)
1          C3-C4-C5-O6 53°; C4-C5-O6-C7 59°; C5-O6-C7-C8 -159°; O6 on C7 equatorial; C12 on C11 axial; N14 on C15 equatorial   0.000
2          C3-C4-C5-O6 152°; C4-C5-O6-C7 -67°; C5-O6-C7-C8 -79°; O6 on C7 equatorial; C12 on C11 axial; N14 on C15 equatorial  0.007
3          C3-C4-C5-O6 57°; C4-C5-O6-C7 66°; C5-O6-C7-C8 -171°                                                                 0.014
4          C3-C4-C5-O6 -137°; C4-C5-O6-C7 85°; C5-O6-C7-C8 -77°; O6 on C7 equatorial; C12 on C11 axial; N14 on C15 equatorial  0.024
5          C3-C4-C5-O6 49°; C4-C5-O6-C7 -170°; C5-O6-C7-C8 -78°                                                                0.073

COCC(=O)OCc1cccs1

conformer  shape                                                                                    energy above the lowest (eV)
1          C1-O2-C3-C4 74°; O2-C3-C4-O5 -2°; C3-C4-O6-C7 179°; C4-O6-C7-C8 -86°; O6-C7-C8-C9 -105°  0.000
2          C1-O2-C3-C4 73°; O2-C3-C4-O5 3°; C3-C4-O6-C7 -177°; C4-O6-C7-C8 83°; O6-C7-C8-C9 -91°    0.004
3          C1-O2-C3-C4 -70°; O2-C3-C4-O5 156°; C3-C4-O6-C7 176°; C4-O6-C7-C8 -82°; O6-C7-C8-C9 96°  0.022
4          C1-O2-C3-C4 -74°; O2-C3-C4-O5 -2°; C3-C4-O6-C7 179°; C4-O6-C7-C8 180°; O6-C7-C8-C9 107°  0.039
5          C1-O2-C3-C4 74°; O2-C3-C4-O5 -2°; C3-C4-O6-C7 -179°; C4-O6-C7-C8 178°; O6-C7-C8-C9 107°  0.040